Deprotonation enthalpies of N#CCCC(CS)C(F)(F)F, calculated (gas phase, 298.15 K, ±2 kJ/mol)

ion formed: atom; deprotonation enthalpy (kJ/mol)
N#CCCC(C[S-])C(F)(F)F: S; 1403.5